Isomers, computed (gas phase, 298.15 K)

C10H10ClF3OS (±3 kJ/mol)

| isomer | enthalpy above the lowest of these (kJ/mol) |
| --- | --- |
| Cc1cc(OCCCl)c(C(F)(F)F)cc1S | 0.0 |
| C[S@](=O)[C@H](Cl)Cc1ccc(C(F)(F)F)cc1 | 28.7 |

C10H10F2N2O3 (±1.1 kJ/mol)

| isomer | enthalpy above the lowest of these (kJ/mol) |
| --- | --- |
| OCCNCc1cc(/C=N/OC#CF)c(F)o1 | 0.0 |
| OCCNCc1cc(/C=N\OC#CF)c(F)o1 | 3.0 |

C10H11NOS (±2 kJ/mol)

| isomer | enthalpy above the lowest of these (kJ/mol) |
| --- | --- |
| NC(=O)c1cccc(/C=C/CS)c1 | 0.0 |
| CS/C=C\c1cccc(C(N)=O)c1 | 4.1 |
| CC(=O)N/C=C/c1cccc(S)c1 | 5.7 |
| C=Cc1cccc(NC(=O)CS)c1 | 21.0 |
| C=CCC(=O)Nc1cccc(S)c1 | 30.3 |
| OCCc1ccc(-c2cccs2)[nH]1 | 45.1 |
| COCc1ccc(-c2cccs2)[nH]1 | 94.5 |
| C[S@](=O)c1cccc(CCC#N)c1 | 100.8 |

C17H15ClN2O3S (±1.4 kJ/mol)

| isomer | enthalpy above the lowest of these (kJ/mol) |
| --- | --- |
| CC(=O)Nc1cc(Cl)cc2c(C#C[C@H]3C[C@@H]3S(N)(=O)=O)cccc12 | 0.0 |
| CC(=O)Nc1cc(Cl)cc2c(C#C[C@H]3C[C@H]3S(N)(=O)=O)cccc12 | 1.0 |

C8H13NO4S (±3 kJ/mol)

| isomer | enthalpy above the lowest of these (kJ/mol) |
| --- | --- |
| C[C@H](CS(C)(=O)=O)OC(=O)CCC#N | 0.0 |
| O=C(O)[C@]12CCO[C@@]1(CO)CSCN2 | 0.6 |
| CC(=O)NCC(=O)/C=C/CS(C)(=O)=O | 27.0 |
| C=C[C@H](NC(C)=O)OC(=O)C[S@](C)=O | 54.5 |
| COC(=O)[C@H]1[C@H]2NC[C@H](S(C)(=O)=O)[C@H]21 | 117.4 |

C11H15NOSi (±1 kJ/mol)

| isomer | enthalpy above the lowest of these (kJ/mol) |
| --- | --- |
| Nc1ccc([C@H]2CC[C@@H]([SiH3])C2=O)cc1 | 0.0 |
| Nc1ccc([C@H]2CC[C@H]([SiH3])C2=O)cc1 | 3.3 |

C8H12O2S (±0.9 kJ/mol)

| isomer | enthalpy above the lowest of these (kJ/mol) |
| --- | --- |
| C=C(CO/C=C/C(C)=O)SC | 0.0 |
| C=C(CO/C=C\C(C)=O)SC | 6.4 |

C10H13F2N3O4S2 (±1.3 kJ/mol)

| isomer | enthalpy above the lowest of these (kJ/mol) |
| --- | --- |
| O=S(=O)(c1ccns1)[C@]12CC[C@@]1(O)[C@H](C(F)F)[C@H](NO)N2 | 0.0 |
| O=S(=O)(c1ccns1)[C@]12CC[C@]1(O)[C@@H](C(F)F)[C@@H](NO)N2 | 122.5 |
| O=S(=O)(c1ccns1)[C@]12CC[C@]1(O)[C@H](C(F)F)[C@@H](NO)N2 | 131.0 |
| O=S(=O)(c1ccns1)[C@]12CC[C@]1(O)[C@H](C(F)F)[C@H](NO)N2 | 150.8 |